Geometry (computed, isolated molecules, Å, at the energy minimum)

25
C8H10N2O4S
H 0.5051 -3.4012 -2.5881
C -1.2037 0.2083 1.8663
H 1.4765 2.7899 0.0639
O 0.1366 -1.7291 -1.5454
S -0.5987 2.6713 0.8692
O -1.1043 3.1880 -0.3592
O 2.3568 0.5114 -0.8132
C -0.3135 -1.1538 -0.4065
C 0.3131 0.9673 -1.5410
H 0.6931 -3.5961 -0.8319
C -0.8317 -1.8602 0.6770
C -1.2727 -1.1747 1.8039
C -0.2401 0.2447 -0.3681
H 1.4441 2.7208 1.7465
H -0.3525 1.4353 -2.2530
H -0.8959 -2.9365 0.6502
H 3.2385 0.6249 -1.1763
H -0.9354 -3.5068 -1.5529
H -1.5441 0.7575 2.7304
C -0.6897 0.9019 0.7753
N 1.5547 1.1047 -1.8041
O -1.1385 3.0532 2.1303
C 0.0907 -3.1427 -1.6202
H -1.6752 -1.7315 2.6378
N 0.9870 3.0533 0.9094

Structure: COc1cccc(S(N)(=O)=O)c1/C=N\O